# Computed vibrations (isolated molecules, harmonic)

## COC(=O)c1cccc(C(=O)Oc2cnccn2)c1, C13H10N2O4

Frequencies (harmonic, cm-1): 20, 32, 44, 52, 68, 105, 119, 155, 170, 184, 215, 248, 308, 335, 350, 405, 423, 430, 433, 474, 516, 536, 614, 642, 672, 684, 738, 740, 767, 793, 831, 846, 856, 879, 918, 945, 957, 978, 989, 1013, 1018, 1019, 1031, 1074, 1098, 1114, 1155, 1181, 1186, 1191, 1213, 1226, 1256, 1277, 1325, 1327, 1347, 1350, 1435, 1461, 1480, 1496, 1507, 1508, 1524, 1591, 1624, 1640, 1652, 1782, 1800, 3067, 3150, 3183, 3188, 3197, 3205, 3210, 3213, 3218, 3240
Zero-point energy: 134.7 kcal/mol
Entropy at 298.15 K (vibrations below 60 cm^-1 counted as 60): 544.7 J/(mol K)
Rotational constants (GHz): 0.719, 0.184, 0.151

## COC(=O)c1cccc(C(F)(F)F)c1C(F)F, C10H7F5O2

Frequencies (harmonic, cm-1): 45, 51, 70, 85, 104, 128, 148, 151, 167, 216, 239, 275, 291, 314, 339, 352, 369, 449, 483, 544, 559, 565, 609, 642, 683, 701, 756, 781, 802, 838, 848, 907, 955, 1009, 1012, 1090, 1108, 1123, 1137, 1178, 1180, 1185, 1207, 1223, 1235, 1251, 1322, 1328, 1369, 1393, 1451, 1477, 1497, 1501, 1506, 1514, 1641, 1649, 1787, 3068, 3152, 3157, 3187, 3201, 3214, 3231
Zero-point energy: 101.6 kcal/mol
Entropy at 298.15 K (vibrations below 60 cm^-1 counted as 60): 521.2 J/(mol K)
Rotational constants (GHz): 0.825, 0.348, 0.276

## COC(=O)c1cccc([C@@H](O)c2nc(C=O)nc([P@@](C)CN)n2)n1, C14H16N5O4P

Frequencies (harmonic, cm-1): 14, 18, 31, 33, 51, 72, 87, 97, 109, 112, 130, 146, 158, 161, 166, 188, 201, 210, 222, 231, 237, 245, 288, 324, 338, 356, 386, 398, 415, 434, 463, 467, 472, 508, 542, 596, 636, 648, 658, 683, 710, 723, 739, 770, 777, 788, 810, 844, 866, 873, 902, 911, 920, 943, 954, 983, 1002, 1014, 1016, 1022, 1024, 1098, 1099, 1130, 1150, 1158, 1167, 1181, 1186, 1217, 1229, 1270, 1289, 1304, 1319, 1326, 1348, 1359, 1361, 1387, 1392, 1416, 1452, 1454, 1464, 1465, 1476, 1478, 1497, 1497, 1506, 1557, 1584, 1623, 1638, 1655, 1778, 1783, 2991, 3040, 3054, 3067, 3078, 3108, 3126, 3148, 3150, 3186, 3197, 3210, 3228, 3498, 3589, 3699
Zero-point energy: 189.8 kcal/mol
Entropy at 298.15 K (vibrations below 60 cm^-1 counted as 60): 689.0 J/(mol K)
Rotational constants (GHz): 0.334, 0.131, 0.111

## COC(=O)c1cccc([C@@H](O)c2nc(C=O)nc([P@](C)CN)n2)n1, C14H16N5O4P

Frequencies (harmonic, cm-1): 12, 26, 34, 40, 62, 72, 92, 100, 109, 116, 129, 140, 154, 159, 163, 180, 193, 204, 209, 234, 243, 261, 306, 328, 340, 354, 361, 396, 403, 425, 440, 478, 484, 502, 544, 600, 640, 664, 670, 705, 712, 724, 734, 767, 783, 807, 822, 844, 866, 897, 911, 926, 937, 940, 946, 974, 1003, 1015, 1015, 1019, 1025, 1098, 1113, 1122, 1124, 1152, 1166, 1180, 1186, 1217, 1232, 1270, 1282, 1293, 1324, 1327, 1344, 1360, 1367, 1387, 1393, 1417, 1453, 1464, 1464, 1467, 1470, 1476, 1497, 1501, 1507, 1551, 1589, 1624, 1641, 1674, 1782, 1784, 2985, 3031, 3040, 3065, 3085, 3104, 3126, 3149, 3150, 3180, 3191, 3206, 3228, 3481, 3566, 3700
Zero-point energy: 189.9 kcal/mol
Entropy at 298.15 K (vibrations below 60 cm^-1 counted as 60): 687.6 J/(mol K)
Rotational constants (GHz): 0.329, 0.159, 0.127

## COC(=O)c1cccc([C@@H](Oc2nscc2B(O)O)C(=O)O)n1, C12H11BN2O7S

Frequencies (harmonic, cm-1): 13, 26, 32, 42, 51, 65, 70, 96, 104, 111, 146, 153, 159, 182, 206, 216, 243, 264, 304, 330, 343, 351, 372, 433, 448, 469, 509, 526, 547, 556, 559, 589, 626, 646, 654, 660, 682, 703, 742, 758, 769, 779, 799, 847, 850, 854, 859, 903, 914, 955, 968, 1010, 1017, 1020, 1023, 1060, 1100, 1110, 1114, 1166, 1170, 1181, 1185, 1215, 1228, 1252, 1290, 1300, 1329, 1363, 1365, 1400, 1419, 1438, 1464, 1478, 1482, 1497, 1499, 1506, 1586, 1625, 1636, 1776, 1830, 3066, 3126, 3149, 3184, 3194, 3208, 3226, 3242, 3768, 3809, 3860
Zero-point energy: 150.7 kcal/mol
Entropy at 298.15 K (vibrations below 60 cm^-1 counted as 60): 647.4 J/(mol K)
Rotational constants (GHz): 0.405, 0.121, 0.112